Electron affinities of radicals (computed, gas phase, 298.15 K, machine-learned potential, ±0.6 kcal/mol)

radical: anion | electron affinity (kcal/mol)
O=C1[CH]CC(Cc2ccccc2)CC1C(F)(F)F: O=C1[CH-]CC(Cc2ccccc2)CC1C(F)(F)F | 48.6
O=C1CCC(Cc2ccccc2)C[C]1C(F)(F)F: O=C1CCC(Cc2ccccc2)C[C-]1C(F)(F)F | 57.6
O=C1[CH]CC(Cc2ccccc2)CC1F: O=C1[CH-]CC(Cc2ccccc2)CC1F | 45.9
O=C1CCC(Cc2ccccc2)C[C]1F: O=C1CCC(Cc2ccccc2)C[C-]1F | 38.9
O=C1[CH]CC(Cc2ccccc2)CC1O: O=C1[CH-]CC(Cc2ccccc2)CC1O | 48.2
O=C1CCC(Cc2ccccc2)C[C]1O: O=C1CCC(Cc2ccccc2)C[C-]1O | 31.1
[O]C1CC(Cc2ccccc2)CCC1=O: O=C1CCC(Cc2ccccc2)CC1[O-] | 49.9